# Computed enthalpies of homolysis (isolated molecules, 298.15 K, some bonds left out, ±0.02 eV)

## CC(=O)CCC(=O)Br

bond	radicals formed	enthalpy of homolysis (eV)
C-Br	CC(=O)CC[C]=O + [Br]	3.039
C-C	[CH2]C(C)=O + [CH2]C(=O)Br	3.523
C-C	C[C]=O + [CH2]CC(=O)Br	3.682
C-C	[CH3] + O=[C]CCC(=O)Br	3.751
C-H	CC(=O)[CH]CC(=O)Br + [H]	4.090
C-H	CC(=O)C[CH]C(=O)Br + [H]	4.095
C-H	[CH2]C(=O)CCC(=O)Br + [H]	4.191

## COS(=O)(=O)O

bond	radicals formed	enthalpy of homolysis (eV)
O-S	C[O] + O=[S](=O)O	3.675
C-O	[CH3] + [O]S(=O)(=O)O	3.840
O-S	CO[S](=O)=O + [OH]	4.048
C-H	[CH2]OS(=O)(=O)O + [H]	4.410
O-H	COS([O])(=O)=O + [H]	4.722

## c1nc2c(o1)CCC2

bond	radicals formed	enthalpy of homolysis (eV)
C-H	[CH]1CCc2ncoc21 + [H]	3.685
C-H	[CH]1CCc2ocnc21 + [H]	3.867
C-H	[CH]1Cc2ncoc2C1 + [H]	4.217
C-H	[c]1nc2c(o1)CCC2 + [H]	5.126

## COc1csc(Br)n1

bond	radicals formed	enthalpy of homolysis (eV)
C-O	[CH3] + [O]c1csc(Br)n1	2.647
C-Br	COc1cs[c]n1 + [Br]	3.421
C-H	[CH2]Oc1csc(Br)n1 + [H]	4.270
C-O	C[O] + Brc1n[c]cs1	4.555
C-H	COc1[c]sc(Br)n1 + [H]	5.183

## COC(=O)CO

bond	radicals formed	enthalpy of homolysis (eV)
C-H	COC(=O)[CH]O + [H]	3.675
C-O	[CH3] + [O]C(=O)CO	3.941
C-O	[CH2]C(=O)OC + [OH]	3.942
C-C	CO[C]=O + [CH2]O	3.949
C-H	[CH2]OC(=O)CO + [H]	4.337
C-O	C[O] + O=[C]CO	4.415
O-H	COC(=O)C[O] + [H]	4.763

## N#Cc1noc(F)c1F

bond	radicals formed	enthalpy of homolysis (eV)
C-F	N#Cc1[c]c(F)on1 + [F]	5.386
C-F	N#Cc1no[c]c1F + [F]	5.551
C-C	[C]#N + Fc1[c]noc1F	5.674

## C=NC(=O)CB(O)O

bond	radicals formed	enthalpy of homolysis (eV)
C-C	C=N[C]=O + [CH2]B(O)O	3.073
C-N	C=[N] + O=[C]CB(O)O	3.260
C-H	C=NC(=O)[CH]B(O)O + [H]	4.018
C-H	[CH]=NC(=O)CB(O)O + [H]	4.257
C-B	[CH2]C(=O)N=C + O[B]O	4.480
O-H	C=NC(=O)CB([O])O + [H]	5.036
B-O	C=NC(=O)C[B]O + [OH]	6.514

## CSC1=CCC1

bond	radicals formed	enthalpy of homolysis (eV)
C-S	[CH3] + [S]C1=CCC1	2.893
C-S	C[S] + [C]1=CCC1	3.897
C-H	CSC1=C[CH]C1 + [H]	3.900
C-H	CSC1=CC[CH]1 + [H]	4.026
C-H	[CH2]SC1=CCC1 + [H]	4.117
C-H	CSC1=[C]CC1 + [H]	4.899